**Enthalpies of isomers of C15H21F2N5O, calculated (isolated molecules, 298.15 K, from a machine-learned potential, ±0.3 kcal/mol)**

| isomer | ΔH relative to the lowest isomer listed (kcal/mol) |
| --- | --- |
| C=C[C@@H]([C@@H](N)N(C)C)[C@](C)(OC)c1cncnc1C(F)(F)C#N | 0.8 |
| C=C[C@@H]([C@H](N)N(C)C)[C@@](C)(OC)c1cncnc1C(F)(F)C#N | 0.0 |
| C=C[C@@H]([C@H](N)N(C)C)[C@](C)(OC)c1cncnc1C(F)(F)C#N | 1.8 |
| C=C[C@@H]([C@@H](N)N(C)C)[C@@](C)(OC)c1cncnc1C(F)(F)C#N | 0.7 |